Enthalpies of homolysis of CS(=O)(=O)C(N)C(=O)NCc1ccccc1 (computed, gas phase, 298.15 K, from a machine-learned potential, ±3 kJ/mol)

bond: radicals formed, enthalpy of homolysis (kJ/mol)
- C-H: CS(=O)(=O)C(N)C(=O)NCc1[c]cccc1 + [H], 473
- C-H: CS(=O)(=O)C(N)C(=O)NCc1cc[c]cc1 + [H], 473
- C-H: CS(=O)(=O)C(N)C(=O)NCc1c[c]ccc1 + [H], 472
- N-H: CS(=O)(=O)C(N)C(=O)[N]Cc1ccccc1 + [H], 467
- C-H: [CH2]S(=O)(=O)C(N)C(=O)NCc1ccccc1 + [H], 435
- C-N: CS(=O)(=O)C(N)[C]=O + [NH]Cc1ccccc1, 435
- N-H: CS(=O)(=O)C([NH])C(=O)NCc1ccccc1 + [H], 431
- C-C: [CH2]NC(=O)C(N)S(C)(=O)=O + [c]1ccccc1, 405
- C-N: CS(=O)(=O)[CH]C(=O)NCc1ccccc1 + [NH2], 369
- C-N: CS(=O)(=O)C(N)C([NH])=O + [CH2]c1ccccc1, 367
- C-H: CS(=O)(=O)C(N)C(=O)N[CH]c1ccccc1 + [H], 351
- C-H: CS(=O)(=O)[C](N)C(=O)NCc1ccccc1 + [H], 341
- C-C: CS(=O)(=O)[CH]N + O=[C]NCc1ccccc1, 336
- C-S: [CH3] + NC(C(=O)NCc1ccccc1)[S](=O)=O, 299
- C-S: C[S](=O)=O + N[CH]C(=O)NCc1ccccc1, 255